Calculated molecules in contact (gas phase, best geometry found, against the relaxed molecules far apart, machine-learned potential, ±0.004 eV):

pair                           binding energy (eV)
Oc1ccccn1 with c1ccc2ccccc2c1  0.219
C#C[SiH2]CO with CC#N          0.230
CC1CC1 with c1ccncc1           0.115

17
C#C[SiH2]CO and CC#N, binding energy 0.230 eV
C -2.6361 2.9144 0.4393
C -1.6173 2.3151 0.7114
Si -0.0456 1.4424 1.0601
C 1.1642 1.7227 -0.3495
O 2.3856 1.0280 -0.0990
H -3.5304 3.4409 0.2083
H -0.3385 0.0033 1.2050
H 0.5074 1.9522 2.3262
H 1.4026 2.7846 -0.4236
H 0.7255 1.4331 -1.3089
H 2.2490 0.1151 -0.3764
C -0.3656 -3.5605 -0.4878
C 0.5824 -2.4795 -0.7233
N 1.3298 -1.6186 -0.9007
H -0.3844 -3.8024 0.5713
H -1.3586 -3.2504 -0.8007
H -0.0699 -4.4406 -1.0517

23
CC1CC1 and c1ccncc1, binding energy 0.115 eV
C -2.9320 -0.6926 -2.0234
C -1.6387 -0.7282 -1.2570
C -0.9146 -2.0309 -1.0921
C -0.3528 -0.9638 -1.9944
H -3.1200 0.2964 -2.4429
H -3.7766 -0.9550 -1.3857
H -2.9053 -1.4045 -2.8495
H -1.5713 -0.0640 -0.4065
H -1.3473 -2.9043 -1.5583
H -0.4048 -2.2031 -0.1571
H 0.5346 -0.4495 -1.6596
H -0.4186 -1.1257 -3.0607
C 2.5158 1.9219 2.3155
C 2.2291 0.6794 2.8643
C 1.2852 -0.1228 2.2339
N 0.6337 0.2327 1.1238
C 0.9192 1.4315 0.6088
C 1.8457 2.3074 1.1624
H 3.2443 2.5741 2.7754
H 2.7230 0.3343 3.7605
H 1.0387 -1.0971 2.6362
H 0.3793 1.6998 -0.2915
H 2.0335 3.2640 0.6979